## Conformers (calculated, gas phase, atoms numbered as in the SMILES, hydrogens last, from a machine-learned potential, ±0.4 kJ/mol)

### C=CCCCC[N+](=O)[O-]

| conformer | shape | relative energy (kJ/mol) |
| --- | --- | --- |
| 1 | C1-C2-C3-C4 123°; C2-C3-C4-C5 -57°; C3-C4-C5-C6 -58°; C4-C5-C6-N7 -57°; C5-C6-N7-O8 -68° | 0.00 |
| 2 | C1-C2-C3-C4 -120°; C2-C3-C4-C5 65°; C3-C4-C5-C6 -179°; C4-C5-C6-N7 -61°; C5-C6-N7-O8 120° | 1.08 |
| 3 | C1-C2-C3-C4 121°; C2-C3-C4-C5 178°; C3-C4-C5-C6 179°; C4-C5-C6-N7 61°; C5-C6-N7-O8 -120° | 2.23 |
| 4 | C1-C2-C3-C4 116°; C2-C3-C4-C5 173°; C3-C4-C5-C6 60°; C4-C5-C6-N7 57°; C5-C6-N7-O8 -112° | 3.06 |
| 5 | C1-C2-C3-C4 118°; C2-C3-C4-C5 -65°; C3-C4-C5-C6 -179°; C4-C5-C6-N7 180°; C5-C6-N7-O8 91° | 3.87 |

### CS[C@@]12C[C@@H](F)C[C@@H](Cl)[C@@]1(Cl)O[C@@H](F)C2

| conformer | shape | relative energy (kJ/mol) |
| --- | --- | --- |
| 1 | C1-S2-C3-C4 178° | 0.00 |
| 2 | C1-S2-C3-C4 70° | 5.87 |
| 3 | C1-S2-C3-C4 56°; S2 on C3 axial; C15 on C3 equatorial; F6 on C5 axial; Cl9 on C8 axial; Cl11 on C10 axial; O12 on C10 equatorial | 9.03 |